Bond strengths (computed, isolated molecules, 298.15 K, machine-learned potential, ±0.5 kcal/mol)

**NCNS(=O)(=O)CF**

{"bond": "C-S", "radicals_formed": "NCN[S](=O)=O + [CH2]F", "bond_dissociation_enthalpy_kcal_per_mol": 70.4}
{"bond": "N-S", "radicals_formed": "[NH]CN + O=[S](=O)CF", "bond_dissociation_enthalpy_kcal_per_mol": 76.9}
{"bond": "C-N", "radicals_formed": "amino radical, [NH2] + [CH2]NS(=O)(=O)CF", "bond_dissociation_enthalpy_kcal_per_mol": 85.2}
{"bond": "C-N", "radicals_formed": "[CH2]N + [NH]S(=O)(=O)CF", "bond_dissociation_enthalpy_kcal_per_mol": 88.8}
{"bond": "C-H", "radicals_formed": "N[CH]NS(=O)(=O)CF + hydrogen atom, [H]", "bond_dissociation_enthalpy_kcal_per_mol": 93.1}
{"bond": "C-H", "radicals_formed": "NCNS(=O)(=O)[CH]F + hydrogen atom, [H]", "bond_dissociation_enthalpy_kcal_per_mol": 100.7}
{"bond": "N-H", "radicals_formed": "[NH]CNS(=O)(=O)CF + hydrogen atom, [H]", "bond_dissociation_enthalpy_kcal_per_mol": 103.2}
{"bond": "N-H", "radicals_formed": "NC[N]S(=O)(=O)CF + hydrogen atom, [H]", "bond_dissociation_enthalpy_kcal_per_mol": 103.3}
{"bond": "C-F", "radicals_formed": "[CH2]S(=O)(=O)NCN + fluorine atom, [F]", "bond_dissociation_enthalpy_kcal_per_mol": 110.5}

**NCS(=O)(=O)NCCl**

{"bond": "C-S", "radicals_formed": "[CH2]N + O=[S](=O)NCCl", "bond_dissociation_enthalpy_kcal_per_mol": 70.6}
{"bond": "N-S", "radicals_formed": "NC[S](=O)=O + [NH]CCl", "bond_dissociation_enthalpy_kcal_per_mol": 73.2}
{"bond": "C-Cl", "radicals_formed": "[CH2]NS(=O)(=O)CN + chlorine atom, [Cl]", "bond_dissociation_enthalpy_kcal_per_mol": 81.4}
{"bond": "C-N", "radicals_formed": "[NH]S(=O)(=O)CN + [CH2]Cl", "bond_dissociation_enthalpy_kcal_per_mol": 88.5}
{"bond": "C-N", "radicals_formed": "amino radical, [NH2] + [CH2]S(=O)(=O)NCCl", "bond_dissociation_enthalpy_kcal_per_mol": 90.2}
{"bond": "C-H", "radicals_formed": "N[CH]S(=O)(=O)NCCl + hydrogen atom, [H]", "bond_dissociation_enthalpy_kcal_per_mol": 91.0}
{"bond": "C-H", "radicals_formed": "NCS(=O)(=O)N[CH]Cl + hydrogen atom, [H]", "bond_dissociation_enthalpy_kcal_per_mol": 96.9}
{"bond": "N-H", "radicals_formed": "[NH]CS(=O)(=O)NCCl + hydrogen atom, [H]", "bond_dissociation_enthalpy_kcal_per_mol": 104.1}
{"bond": "N-H", "radicals_formed": "NCS(=O)(=O)[N]CCl + hydrogen atom, [H]", "bond_dissociation_enthalpy_kcal_per_mol": 104.8}

**O=CCNS(=O)(=O)CF**

{"bond": "C-S", "radicals_formed": "O=CCN[S](=O)=O + [CH2]F", "bond_dissociation_enthalpy_kcal_per_mol": 71.0}
{"bond": "N-S", "radicals_formed": "[NH]CC=O + O=[S](=O)CF", "bond_dissociation_enthalpy_kcal_per_mol": 76.4}
{"bond": "C-C", "radicals_formed": "formyl radical, [CH]=O + [CH2]NS(=O)(=O)CF", "bond_dissociation_enthalpy_kcal_per_mol": 78.9}
{"bond": "C-H", "radicals_formed": "O=C[CH]NS(=O)(=O)CF + hydrogen atom, [H]", "bond_dissociation_enthalpy_kcal_per_mol": 82.2}
{"bond": "C-N", "radicals_formed": "[CH2]C=O + [NH]S(=O)(=O)CF", "bond_dissociation_enthalpy_kcal_per_mol": 84.8}
{"bond": "C-H", "radicals_formed": "O=[C]CNS(=O)(=O)CF + hydrogen atom, [H]", "bond_dissociation_enthalpy_kcal_per_mol": 91.2}
{"bond": "C-H", "radicals_formed": "O=CCNS(=O)(=O)[CH]F + hydrogen atom, [H]", "bond_dissociation_enthalpy_kcal_per_mol": 101.3}
{"bond": "N-H", "radicals_formed": "O=CC[N]S(=O)(=O)CF + hydrogen atom, [H]", "bond_dissociation_enthalpy_kcal_per_mol": 105.4}
{"bond": "C-F", "radicals_formed": "[CH2]S(=O)(=O)NCC=O + fluorine atom, [F]", "bond_dissociation_enthalpy_kcal_per_mol": 109.2}

**O=CCS(=O)(=O)NCF**

{"bond": "C-S", "radicals_formed": "[CH2]C=O + O=[S](=O)NCF", "bond_dissociation_enthalpy_kcal_per_mol": 66.7}
{"bond": "N-S", "radicals_formed": "O=CC[S](=O)=O + [NH]CF", "bond_dissociation_enthalpy_kcal_per_mol": 77.3}
{"bond": "C-C", "radicals_formed": "formyl radical, [CH]=O + [CH2]S(=O)(=O)NCF", "bond_dissociation_enthalpy_kcal_per_mol": 83.7}
{"bond": "C-H", "radicals_formed": "O=[C]CS(=O)(=O)NCF + hydrogen atom, [H]", "bond_dissociation_enthalpy_kcal_per_mol": 90.1}
{"bond": "C-H", "radicals_formed": "O=C[CH]S(=O)(=O)NCF + hydrogen atom, [H]", "bond_dissociation_enthalpy_kcal_per_mol": 96.4}
{"bond": "C-N", "radicals_formed": "[NH]S(=O)(=O)CC=O + [CH2]F", "bond_dissociation_enthalpy_kcal_per_mol": 96.9}
{"bond": "C-H", "radicals_formed": "O=CCS(=O)(=O)N[CH]F + hydrogen atom, [H]", "bond_dissociation_enthalpy_kcal_per_mol": 102.2}
{"bond": "N-H", "radicals_formed": "O=CCS(=O)(=O)[N]CF + hydrogen atom, [H]", "bond_dissociation_enthalpy_kcal_per_mol": 107.2}
{"bond": "C-F", "radicals_formed": "[CH2]NS(=O)(=O)CC=O + fluorine atom, [F]", "bond_dissociation_enthalpy_kcal_per_mol": 113.0}